Vibrations (computed, gas phase, harmonic)

CC(C)(C)[C@H](Br)C[C@H]1CO1, C8H15BrO:

Vibrational wavenumbers, cm⁻¹: 39, 60, 78, 132, 175, 222, 234, 258, 262, 298, 314, 336, 376, 405, 416, 502, 520, 640, 769, 830, 872, 896, 936, 952, 957, 965, 996, 1023, 1048, 1066, 1112, 1131, 1160, 1182, 1199, 1221, 1255, 1279, 1283, 1292, 1323, 1389, 1401, 1406, 1433, 1450, 1482, 1486, 1493, 1495, 1511, 1516, 1528, 1535, 3030, 3033, 3038, 3055, 3074, 3102, 3105, 3106, 3108, 3112, 3124, 3125, 3132, 3161, 3204
Zero-point energy: 136.7 kcal/mol
Entropy at 298.15 K (vibrations below 60 cm^-1 counted as 60): 455.9 J/(mol K)
Rotational constants (GHz): 1.095, 0.690, 0.490

CC(C)(C)[C@H](Br)C[C@@H]1CO1, C8H15BrO:

Vibrational wavenumbers, cm⁻¹: 43, 59, 81, 139, 176, 221, 234, 254, 264, 292, 308, 341, 379, 403, 436, 507, 519, 638, 774, 796, 877, 919, 937, 951, 955, 965, 966, 1033, 1047, 1086, 1108, 1126, 1164, 1177, 1201, 1224, 1256, 1283, 1291, 1296, 1321, 1384, 1402, 1405, 1433, 1453, 1469, 1486, 1493, 1495, 1511, 1516, 1528, 1535, 3031, 3033, 3037, 3051, 3089, 3103, 3103, 3109, 3110, 3111, 3120, 3121, 3132, 3155, 3205
Zero-point energy: 136.8 kcal/mol
Entropy at 298.15 K (vibrations below 60 cm^-1 counted as 60): 454.9 J/(mol K)
Rotational constants (GHz): 1.088, 0.715, 0.503

c1cc2c(cn1)CCCCS2, C9H11NS:

Vibrational wavenumbers, cm⁻¹: 89, 115, 196, 229, 282, 304, 337, 364, 434, 454, 492, 555, 609, 671, 706, 760, 793, 821, 849, 877, 882, 945, 958, 993, 1017, 1058, 1074, 1114, 1118, 1152, 1198, 1216, 1227, 1256, 1275, 1289, 1324, 1335, 1381, 1388, 1402, 1439, 1462, 1480, 1487, 1494, 1509, 1592, 1619, 3024, 3027, 3031, 3049, 3070, 3080, 3084, 3106, 3153, 3176, 3204
Zero-point energy: 115.3 kcal/mol
Entropy at 298.15 K (vibrations below 60 cm^-1 counted as 60): 392.8 J/(mol K)
Rotational constants (GHz): 1.721, 0.834, 0.613

Cc1nc([P@](C)[C@H](CN)C(F)F)cc(NO)c1[C@H](O)P(C)C, C13H23F2N3O2P2:

Vibrational wavenumbers, cm⁻¹: 18, 29, 39, 54, 60, 80, 90, 102, 108, 131, 150, 151, 156, 167, 187, 191, 199, 201, 213, 215, 230, 236, 242, 247, 253, 274, 280, 290, 300, 313, 362, 373, 389, 418, 456, 470, 477, 538, 549, 569, 575, 603, 654, 667, 695, 712, 739, 744, 748, 770, 818, 829, 846, 860, 884, 890, 894, 909, 926, 932, 936, 969, 992, 1006, 1038, 1044, 1047, 1058, 1079, 1088, 1102, 1135, 1159, 1191, 1211, 1235, 1252, 1256, 1292, 1316, 1316, 1324, 1329, 1330, 1340, 1392, 1402, 1404, 1414, 1421, 1433, 1435, 1460, 1466, 1467, 1476, 1477, 1480, 1483, 1498, 1501, 1506, 1535, 1599, 1625, 1661, 3021, 3025, 3029, 3044, 3044, 3049, 3085, 3087, 3108, 3114, 3117, 3128, 3128, 3143, 3144, 3146, 3154, 3247, 3408, 3503, 3591, 3731, 3824
Zero-point energy: 228.1 kcal/mol
Entropy at 298.15 K (vibrations below 60 cm^-1 counted as 60): 719.9 J/(mol K)
Rotational constants (GHz): 0.467, 0.119, 0.113